Reaction thermochemistry, computed (isolated molecules, 298.15 K, ±2 kJ/mol)

reaction: ΔH (kJ/mol) | Gibbs energy of reaction (kJ/mol)
- O=C(CO)CCl + Cl ⇌ O=C(CCl)CCl + O: -6 | -8
- O=C(CCl)C(Cl)Cl + Cl ⇌ O=C(CCl)CCl + ClCl: 97 | 95
- CC(=O)O + CN(C)C1CCN(N)CC1 ⇌ CC(=O)NN1CCC(N(C)C)CC1 + O: -16 | -10
- CC(=O)NN1CCC(N(C)C)C(Cl)C1 + Cl ⇌ CC(=O)NN1CCC(N(C)C)CC1 + ClCl: 122 | 120
- C#CCC1(Br)CC1Br ⇌ C#CCC1=CC1 + BrBr: 204 | 154
- C#CCC1CC1O ⇌ C#CCC1=CC1 + O: 139 | 89